Reaction enthalpies from bond strengths, calculated (gas phase, 298.15 K, bond dissociation enthalpies in kJ/mol, from a machine-learned potential, ±2 kJ/mol)

O=NOCC(F)(F)F + hydrogen fluoride (F) → O=NOCF + fluoroform (FC(F)F): ΔH 41.3 kJ/mol
  broken: C-C in O=NOCC(F)(F)F 396.3, F-H in hydrogen fluoride (F) 570.3
  formed: C-F in O=NOCF 479.2, C-H in fluoroform (FC(F)F) 446.1

Cc1ccc(-c2ncccc2O)cc1 + hydrogen sulfide (S) → Cc1ccc(-c2ncccc2S)cc1 + water (O): ΔH -10.2 kJ/mol
  broken: C-O in Cc1ccc(-c2ncccc2O)cc1 458.9, S-H in hydrogen sulfide (S) 380.5
  formed: C-S in Cc1ccc(-c2ncccc2S)cc1 353.2, O-H in water (O) 496.4

C(OCC1CC1)OCC1CO1 + hydrogen ([H][H]) → OCOCC1CC1 + methyloxirane (CC1CO1): ΔH -78.1 kJ/mol
  broken: O-C in C(OCC1CC1)OCC1CO1 342.5, H-H in hydrogen ([H][H]) 435.4
  formed: O-H in OCOCC1CC1 438.9, C-H in methyloxirane (CC1CO1) 417.1

CN(Cc1ccc(N)cc1)C(=O)CS + hydrogen ([H][H]) → CNC(=O)CS + Cc1ccc(N)cc1: ΔH -63.7 kJ/mol
  broken: N-C in CN(Cc1ccc(N)cc1)C(=O)CS 323.9, H-H in hydrogen ([H][H]) 435.4
  formed: N-H in CNC(=O)CS 453.5, C-H in Cc1ccc(N)cc1 369.5